Calculated positions (nm) and forces (kJ/mol/nm, ±9), distorted molecules. Atoms in the order of the SMILES, hydrogens last

**CO[C@](O)(Cl)CS**

Energy above the relaxed shape: 48.4 kJ/mol

14
positions, forces
C -0.0513 0.0569 -0.1886 3 -24 -32
O -0.0548 0.0555 -0.0461 7 -168 -22
C -0.0057 -0.0584 0.0132 1133 400 241
O 0.1262 -0.0890 -0.0283 -6475 -5360 -4269
Cl -0.1143 -0.1992 -0.0223 494 134 -87
C -0.0089 -0.0357 0.1635 -113 9 29
S 0.1167 0.0835 0.2159 -50 62 85
H -0.0951 0.1516 -0.2180 1 9 -5
H -0.1105 -0.0253 -0.2287 -7 15 -1
H 0.0508 0.0496 -0.2250 8 -1 15
H 0.1822 -0.0386 0.0117 5014 4934 4012
H -0.1081 -0.0033 0.1931 -16 2 26
H 0.0153 -0.1289 0.2138 0 0 -1
H 0.0648 0.1883 0.1510 -2 -11 9

Bond to hydrogen, length, relaxed length, force on H away from its neighbour:
C1–H8 0.1084 0.1084 9
C1–H9 0.1089 0.1089 -7
C1–H10 0.1086 0.1086 3
O4–H11 0.0853 0.0969 8088
C6–H12 0.1085 0.1085 22
C6–H13 0.1086 0.1086 0
S7–H14 0.1337 0.1337 -12

**CC(=S)OCc1ccc(N)cc1**

Energy above the relaxed shape: 463.6 kJ/mol

23
positions, forces
C -0.2374 -0.1610 0.3159 3570 9224 -6297
C -0.1735 -0.2206 0.1954 431 7595 104
S -0.1769 -0.3583 0.1411 -105 -6407 -1919
O -0.1074 -0.1089 0.1096 -4134 484 8191
C -0.0257 -0.1545 0.0253 -505 -1170 -9589
C 0.0287 -0.0362 -0.0566 2670 1233 2380
C -0.0455 0.0505 -0.1375 465 1058 -1361
C 0.0098 0.1704 -0.1952 -32 -649 605
C 0.1410 0.2047 -0.1536 -3495 202 -2341
N 0.2016 0.3146 -0.1924 3116 4496 -2986
C 0.2106 0.1282 -0.0742 2351 -4246 4300
C 0.1599 0.0140 -0.0152 -1746 -2371 -862
H -0.2861 -0.2250 0.3577 -5101 -6978 5037
H -0.1556 -0.1149 0.3726 -659 120 184
H -0.3213 -0.0742 0.2754 2545 -2087 1160
H -0.1064 -0.1912 -0.0670 2058 -512 1447
H 0.0352 -0.2415 0.0475 524 292 231
H -0.1450 0.0297 -0.1720 -369 -502 191
H -0.0439 0.2368 -0.2713 612 -1162 1330
H 0.3075 0.3144 -0.1881 -2002 -90 74
H 0.1736 0.3590 -0.2825 115 -652 1253
H 0.3117 0.1448 -0.0405 238 834 -407
H 0.2197 -0.0573 0.0496 -550 1287 -724

Bond to hydrogen, length, relaxed length, force on H away from its neighbour:
C1–H13 0.0906 0.1083 9991
C1–H14 0.1097 0.1089 -346
C1–H15 0.1273 0.1089 -3469
C5–H16 0.1280 0.1089 -2194
C5–H17 0.1085 0.1089 107
C7–H18 0.1073 0.1083 378
C8–H19 0.1144 0.1083 -1847
N10–H20 0.1060 0.1005 -1997
N10–H21 0.1043 0.1006 -1391
C11–H22 0.1079 0.1083 224
C12–H23 0.1134 0.1082 -1513